Relaxed molecules, computed positions (Å). Atoms in no particular order

27
C11H14OS
H 1.704 -0.512 -1.563
H -2.398 -2.134 -1.480
H 1.000 -0.176 2.850
H 4.193 1.094 -0.774
H -4.133 -1.915 -1.860
C -2.157 -0.378 1.643
H -3.174 -0.575 1.959
S -3.195 0.021 -0.892
C 3.206 1.042 -1.229
H 3.287 1.280 -2.286
H 3.071 -1.148 -0.626
C 2.162 1.812 -0.393
H -3.625 -2.222 -0.173
C 0.190 -0.144 2.133
C -3.353 -1.758 -1.119
H 2.490 2.668 0.192
H -0.439 0.492 -1.144
C 2.477 -0.261 -0.837
H 2.541 0.415 1.223
C -0.590 0.227 -0.105
C 1.867 0.495 0.369
C 0.469 0.187 0.808
H 1.306 2.102 -1.003
H -1.302 -0.667 3.586
O -2.608 0.545 -2.146
C -1.110 -0.424 2.551
C -1.876 -0.066 0.316

Bonds of each atom but hydrogen, with their lengths:
C6: H7 1.083, C26 1.387, C27 1.392
S8: C15 1.800, O25 1.480, C27 1.791
C9: H4 1.088, H10 1.086, C12 1.543, C18 1.544
C12: C9 1.543, H16 1.087, C21 1.550, H23 1.090
C14: H3 1.082, C22 1.394, C26 1.394
C15: H2 1.088, H5 1.087, S8 1.800, H13 1.088
C18: H1 1.090, C9 1.544, H11 1.088, C21 1.549
C20: H17 1.083, C22 1.399, C27 1.385
C21: C12 1.550, C18 1.549, H19 1.091, C22 1.497
C22: C14 1.394, C20 1.399, C21 1.497
O25: S8 1.480
C26: C6 1.387, C14 1.394, H24 1.080
C27: C6 1.392, S8 1.791, C20 1.385

Double bond: S8=O25
Aromatic bonds: C6:C26, C6:C27, C14:C22, C14:C26, C20:C22, C20:C27

SMILES: C[S@](=O)c1cccc(C2CCC2)c1

Atoms in the order of the SMILES: C15, S8, O25, C27, C6, C26, C14, C22, C21, C18, C9, C12, C20


23
C9H12O2
H 1.671 -0.731 3.424
C 2.502 -1.596 0.258
H -1.849 1.671 -2.540
H -1.505 -0.718 0.704
H -0.334 1.957 0.120
C 1.678 -0.728 2.344
C 2.498 -1.610 1.650
O -3.478 0.597 -2.021
H 3.131 -2.301 2.188
H -2.553 2.131 -0.977
O -2.063 -0.096 0.230
C -1.346 0.375 -0.907
H 0.426 1.472 -1.400
H 0.233 0.854 2.191
H 3.140 -2.275 -0.288
C 0.861 0.188 0.254
H 1.696 -0.698 -1.514
H -3.790 0.132 -1.240
C -2.310 1.286 -1.631
H -1.098 -0.469 -1.560
C 1.688 -0.706 -0.432
C 0.867 0.164 1.649
C -0.066 1.100 -0.500

Bonds of each atom but hydrogen, with their lengths:
C2: C7 1.392, H15 1.080, C21 1.390
C6: H1 1.080, C7 1.390, C22 1.392
C7: C2 1.392, C6 1.390, H9 1.081
O8: H18 0.961, C19 1.411
O11: H4 0.961, C12 1.424
C12: O11 1.424, C19 1.511, H20 1.096, C23 1.526
C16: C21 1.398, C22 1.395, C23 1.503
C19: H3 1.090, O8 1.411, H10 1.096, C12 1.511
C21: C2 1.390, C16 1.398, H17 1.082
C22: C6 1.392, H14 1.083, C16 1.395
C23: H5 1.091, C12 1.526, H13 1.091, C16 1.503

Aromatic bonds: C2:C7, C2:C21, C6:C7, C6:C22, C16:C21, C16:C22

C12 [C@H]: H20, O11, C23 anticlockwise seen from C19

SMILES: OC[C@H](O)Cc1ccccc1

Atoms in the order of the SMILES: O8, C19, C12, O11, C23, C16, C22, C6, C7, C2, C21